# Isomers (computed, gas phase, 298.15 K)

## C13H21F3N2O (±0.8 kcal/mol)

{"isomer": "FC(F)(F)O[C@H]1CC[C@]23CCCNCC[C@@H]2C[C@@H]3N1", "delta_h_relative_to_the_lowest_isomer_listed_kcal_per_mol": 0.0}
{"isomer": "FC[C@H]1CCCO[C@H](/C=N/[C@@H]2CCCN2)[C@H]1C(F)F", "delta_h_relative_to_the_lowest_isomer_listed_kcal_per_mol": 14.9}

## C13H21N3O3 (±0.3 kcal/mol)

{"isomer": "CC(C)c1conc1OC(=O)[C@H]1CCCC[C@@H]1NN", "delta_h_relative_to_the_lowest_isomer_listed_kcal_per_mol": 0.0}
{"isomer": "CC(C)c1conc1OC(=O)[C@H]1CCCC[C@H]1NN", "delta_h_relative_to_the_lowest_isomer_listed_kcal_per_mol": 1.9}